## Conformers, calculated (gas phase, atoms numbered as in the SMILES, hydrogens last, from a machine-learned potential, ±0.004 eV)

### C=C[C@@H](C=O)C[C@H](C=C)c1ccc(C#N)cc1

conformer: shape | energy above the lowest (eV)
- 1: C1-C2-C3-C4 108°; C2-C3-C4-O5 124°; C2-C3-C6-C7 63°; C3-C6-C7-C8 -179°; C6-C7-C8-C9 117° | 0.000
- 2: C1-C2-C3-C4 106°; C2-C3-C4-O5 119°; C2-C3-C6-C7 165°; C3-C6-C7-C8 -73°; C6-C7-C8-C9 -8° | 0.019
- 3: C1-C2-C3-C4 -27°; C2-C3-C4-O5 118°; C2-C3-C6-C7 168°; C3-C6-C7-C8 -63°; C6-C7-C8-C9 116° | 0.049
- 4: C1-C2-C3-C4 -112°; C2-C3-C4-O5 133°; C2-C3-C6-C7 68°; C3-C6-C7-C8 179°; C6-C7-C8-C9 116° | 0.067
- 5: C1-C2-C3-C4 119°; C2-C3-C4-O5 154°; C2-C3-C6-C7 -47°; C3-C6-C7-C8 -56°; C6-C7-C8-C9 123° | 0.089

### NC(=O)c1ccc2nc(-c3ccccc3)[nH]c2c1

- 1: H19-N1-C2-O3 -159°; N1-C2-C4-C5 19°; N8-C9-C10-C11 -2° | 0.000
- 2: H19-N1-C2-O3 155°; N1-C2-C4-C5 158°; N8-C9-C10-C11 -6° | 0.044

### CO[C@@]1(Cl)CC[C@@H](N(C)C)C1

- 1: C1-O2-C3-Cl4 -68°; C6-C7-N8-C9 174° | 0.000
- 2: C1-O2-C3-Cl4 68°; C6-C7-N8-C9 175° | 0.004
- 3: C1-O2-C3-Cl4 69°; C6-C7-N8-C9 -170° | 0.056
- 4: C1-O2-C3-Cl4 -69°; C6-C7-N8-C9 63° | 0.057
- 5: C1-O2-C3-Cl4 -68°; C6-C7-N8-C9 51° | 0.064

### CC(=O)CN(C)C(=O)CS(C)(=O)=O

- 1: C1-C2-C4-N5 -180°; C2-C4-N5-C6 -72°; C4-N5-C7-O8 -162°; N5-C7-C9-S10 -87°; C7-C9-S10-C11 -35° | 0.000
- 2: C1-C2-C4-N5 168°; C2-C4-N5-C6 93°; C4-N5-C7-O8 -6°; N5-C7-C9-S10 -86°; C7-C9-S10-C11 -43° | 0.013
- 3: C1-C2-C4-N5 169°; C2-C4-N5-C6 -89°; C4-N5-C7-O8 -179°; N5-C7-C9-S10 90°; C7-C9-S10-C11 58° | 0.042
- 4: C1-C2-C4-N5 -38°; C2-C4-N5-C6 -77°; C4-N5-C7-O8 1°; N5-C7-C9-S10 -93°; C7-C9-S10-C11 -62° | 0.095

### O=C(CNc1nnn[nH]1)NCS[C@@H]1CC[C@@H]2NCOC[C@@H]21

- 1: O1-C2-C3-N4 -172°; C2-C3-N4-C5 90°; C3-N4-C5-N6 155°; O1-C2-N10-C11 7°; C2-N10-C11-S12 90°; C15 on C16 equatorial; C13 on C21 axial; hydrogen bond N9-H···O19 1.75 Å | 0.000
- 2: O1-C2-C3-N4 68°; C2-C3-N4-C5 -84°; C3-N4-C5-N6 -143°; O1-C2-N10-C11 2°; C2-N10-C11-S12 108°; C15 on C16 equatorial; C13 on C21 axial; hydrogen bond N9-H···O1 1.93 Å | 0.220
- 3: O1-C2-C3-N4 0°; C2-C3-N4-C5 77°; C3-N4-C5-N6 122°; O1-C2-N10-C11 -157°; C2-N10-C11-S12 108°; C15 on C16 axial; C13 on C21 equatorial; hydrogen bond N9-H···O1 2.14 Å | 0.263
- 4: O1-C2-C3-N4 157°; C2-C3-N4-C5 166°; C3-N4-C5-N6 163°; O1-C2-N10-C11 -10°; C2-N10-C11-S12 -75°; C15 on C16 equatorial; C13 on C21 axial; hydrogen bond N4-H···O19 1.87 Å | 0.275
- 5: O1-C2-C3-N4 103°; C2-C3-N4-C5 78°; C3-N4-C5-N6 8°; O1-C2-N10-C11 3°; C2-N10-C11-S12 106°; C15 on C16 axial; C13 on C21 equatorial; hydrogen bond N10-H···N6 2.11 Å | 0.288

### O=C(CNc1nnn[nH]1)NCS[C@@H]1CC[C@@H]2NCOC[C@H]21

- 1: O1-C2-C3-N4 83°; C2-C3-N4-C5 -62°; C3-N4-C5-N6 176°; O1-C2-N10-C11 -13°; C2-N10-C11-S12 -146°; C15 on C16 equatorial; C13 on C21 equatorial; hydrogen bond N4-H···O19 1.96 Å; hydrogen bond N9-H···O1 2.01 Å; hydrogen bond N17-H···N6 2.18 Å | 0.000
- 2: O1-C2-C3-N4 28°; C2-C3-N4-C5 66°; C3-N4-C5-N6 13°; O1-C2-N10-C11 -8°; C2-N10-C11-S12 -157°; C15 on C16 equatorial; C13 on C21 equatorial; hydrogen bond N17-H···N7 2.27 Å | 0.166
- 3: O1-C2-C3-N4 71°; C2-C3-N4-C5 -84°; C3-N4-C5-N6 -144°; O1-C2-N10-C11 2°; C2-N10-C11-S12 108°; C15 on C16 equatorial; C13 on C21 equatorial; hydrogen bond N9-H···O1 1.94 Å | 0.261